# Bonds broken and formed (computed, isolated molecules, 298.15 K, bond dissociation enthalpies in kJ/mol, machine-learned potential, ±2 kJ/mol)

C#Cc1ccc(C#N)cn1 + chlorine (ClCl) -> hydrogen chloride (Cl) + C#Cc1cc(Cl)c(C#N)cn1: ΔH -113.2 kJ/mol
  broken: H-C in C#Cc1ccc(C#N)cn1 478.0, Cl-Cl in chlorine (ClCl) 242.0
  formed: H-Cl in hydrogen chloride (Cl) 431.1, C-Cl in C#Cc1cc(Cl)c(C#N)cn1 402.1